Calculated enthalpies of isomers (isolated molecules, 298.15 K, machine-learned potential, ±0.2 kcal/mol)

**C11H14BrNO2**

isomer: enthalpy above the lowest of these (kcal/mol)
- CO/C(Cc1ccc(OC)cc1)=N/CBr: 0.0
- CO/C(Cc1ccc(OC)cc1)=N\CBr: 4.0

**C10H12BFO2**

- OB(O)[C@H]1CC[C@@H]1c1ccc(F)cc1: 0.0
- OB(O)[C@H]1CC[C@H]1c1ccc(F)cc1: 0.8